Conformers of Nc1cccc(CCOC#C[C@@H]2SC[C@@H]3SCN[C@@]34CCC[C@H]24)c1, computed (isolated molecules, atoms numbered as in the SMILES, hydrogens last, from a machine-learned potential, ±0.1 kcal/mol)

conformer: shape, ΔE (kcal/mol)
- 1: H25-N1-C2-C3 -21°; C5-C6-C7-C8 50°; C6-C7-C8-O9 58°; C7-C8-O9-C10 63°; C11 on C12 axial; S16 on C15 equatorial; N18 on C19 axial; C20 on C19 equatorial; C22 on C23 equatorial, 0.00
- 2: H25-N1-C2-C3 27°; C5-C6-C7-C8 -84°; C6-C7-C8-O9 -180°; C7-C8-O9-C10 69°; C11 on C12 axial; S16 on C15 equatorial; N18 on C19 axial; C20 on C19 equatorial; C22 on C23 equatorial, 3.90
- 3: H25-N1-C2-C3 26°; C5-C6-C7-C8 84°; C6-C7-C8-O9 -178°; C7-C8-O9-C10 67°; C11 on C12 axial; S16 on C15 equatorial; N18 on C19 axial; C20 on C19 equatorial; C22 on C23 equatorial, 4.43
- 4: H25-N1-C2-C3 157°; C5-C6-C7-C8 -80°; C6-C7-C8-O9 179°; C7-C8-O9-C10 -70°; C11 on C12 axial; S16 on C15 equatorial; N18 on C19 axial; C20 on C19 equatorial; C22 on C23 equatorial, 4.78
- 5: H25-N1-C2-C3 -25°; C5-C6-C7-C8 95°; C6-C7-C8-O9 -67°; C7-C8-O9-C10 174°; C11 on C12 axial; S16 on C15 equatorial; N18 on C19 axial; C20 on C19 equatorial; C22 on C23 equatorial, 5.12